Reaction energies (calculated, isolated molecules, 298.15 K, ±3 kJ/mol)

reaction: reaction enthalpy (kJ/mol), Gibbs energy of reaction (kJ/mol), log10 K
CCc1cc(SC)no1 + chlorine (ClCl) ⇌ CSc1cc(C(C)Cl)on1 + hydrogen chloride (Cl): -116, -113, 19.7
CCc1cc(SC)no1 + methane (C) ⇌ ethane (CC) + CSc1cc(C)on1: 10, 6, -1.0
CCc1cc(SC)no1 + chlorine (ClCl) ⇌ CCc1onc(SC)c1Cl + hydrogen chloride (Cl): -107, -106, 18.5
CCc1cc(SC)no1 + hydrogen peroxide (OO) ⇌ CCc1cc(S(C)=O)no1 + water (O): -194, -188, 33.0
CCc1cc(SC)no1 + nitric acid (O[N+](=O)[O-]) ⇌ CCc1onc(SC)c1[N+](=O)[O-] + water (O): -110, -102, 17.9
CCc1cc(SC)no1 + chlorine (ClCl) ⇌ CSc1cc(CCCl)on1 + hydrogen chloride (Cl): -116, -112, 19.6
CCc1cc([N+](=O)[O-])on1 + chlorine (ClCl) ⇌ O=[N+]([O-])c1cc(CCCl)no1 + hydrogen chloride (Cl): -116, -112, 19.6
CCc1cc([N+](=O)[O-])on1 + 3 hydrogen ([H][H]) ⇌ CCc1cc(N)on1 + 2 water (O): -505, -492, 86.2
CCc1cc([N+](=O)[O-])on1 + chlorine (ClCl) ⇌ CCc1noc([N+](=O)[O-])c1Cl + hydrogen chloride (Cl): -96, -93, 16.3
CCc1cc([N+](=O)[O-])on1 + nitric acid (O[N+](=O)[O-]) ⇌ CCc1noc([N+](=O)[O-])c1[N+](=O)[O-] + water (O): -68, -61, 10.7
CCc1cc([N+](=O)[O-])on1 + chlorine (ClCl) ⇌ CC(Cl)c1cc([N+](=O)[O-])on1 + hydrogen chloride (Cl): -116, -113, 19.8